# Isomers, calculated (gas phase, 298.15 K)

## C12H18N2O2S (±1.1 kJ/mol)

{"isomer": "CN[C@@]1(S)CC[C@@H]2Cc3ccoc3[C@H](N)[C@H]2O1", "delta_h_relative_to_the_lowest_isomer_listed_kj_per_mol": 0}
{"isomer": "CN[C@@]1(S)CC[C@H]2Cc3ccoc3[C@@H](N)[C@H]2O1", "delta_h_relative_to_the_lowest_isomer_listed_kj_per_mol": 9}
{"isomer": "CN[C@@]1(S)CC[C@@H]2Cc3ccoc3[C@@H](N)[C@@H]2O1", "delta_h_relative_to_the_lowest_isomer_listed_kj_per_mol": 11}
{"isomer": "CN[C@@]1(S)CC[C@@H]2Cc3ccoc3[C@H](N)[C@@H]2O1", "delta_h_relative_to_the_lowest_isomer_listed_kj_per_mol": 25}

## C5H8F3OPS (±2 kJ/mol)

{"isomer": "CP(C)CC(=S)OC(F)(F)F", "delta_h_relative_to_the_lowest_isomer_listed_kj_per_mol": 0}
{"isomer": "CP(C)C(=S)COC(F)(F)F", "delta_h_relative_to_the_lowest_isomer_listed_kj_per_mol": 35}

## C12H17F2N5 (±1.2 kJ/mol)

{"isomer": "FC(F)c1ncnnc1C[C@@H]1C[C@@H]2CCNC[C@@H]2N1", "delta_h_relative_to_the_lowest_isomer_listed_kj_per_mol": 0}
{"isomer": "FC(F)c1ncnnc1C[C@@H]1C[C@H]2CCNC[C@H]2N1", "delta_h_relative_to_the_lowest_isomer_listed_kj_per_mol": 1}
{"isomer": "FC(F)c1ncnnc1C[C@@H]1C[C@H]2CCNC[C@@H]2N1", "delta_h_relative_to_the_lowest_isomer_listed_kj_per_mol": 3}
{"isomer": "FC(F)c1ncnnc1C[C@@H]1C[C@@H]2CCNC[C@H]2N1", "delta_h_relative_to_the_lowest_isomer_listed_kj_per_mol": 4}

## C8H8F2S (±0.9 kJ/mol)

{"isomer": "FC(F)/C=C/Cc1cccs1", "delta_h_relative_to_the_lowest_isomer_listed_kj_per_mol": 0}
{"isomer": "FC(F)/C=C\\Cc1cccs1", "delta_h_relative_to_the_lowest_isomer_listed_kj_per_mol": 9}

## C9H17NO2S (±1 kJ/mol)

{"isomer": "C=C[C@@H](CN)C[C@H](C=C)S(C)(=O)=O", "delta_h_relative_to_the_lowest_isomer_listed_kj_per_mol": 0}
{"isomer": "C=C[C@@H](CN)C[C@@H](C=C)S(C)(=O)=O", "delta_h_relative_to_the_lowest_isomer_listed_kj_per_mol": 0}

## C3H3Br2NO (±1.4 kJ/mol)

{"isomer": "O=C1N[C@@H](Br)[C@@H]1Br", "delta_h_relative_to_the_lowest_isomer_listed_kj_per_mol": 0}
{"isomer": "O=C(CBr)/N=C\\Br", "delta_h_relative_to_the_lowest_isomer_listed_kj_per_mol": 15}

## C11H18O (±0.9 kJ/mol)

{"isomer": "CC(=O)[C@@H]1CC[C@@H]2CCCC[C@H]21", "delta_h_relative_to_the_lowest_isomer_listed_kj_per_mol": 0}
{"isomer": "CC(=O)[C@@H]1CC[C@H]2CCCC[C@@H]21", "delta_h_relative_to_the_lowest_isomer_listed_kj_per_mol": 3}
{"isomer": "CC(=O)[C@@H]1CC[C@H]2CCCC[C@H]21", "delta_h_relative_to_the_lowest_isomer_listed_kj_per_mol": 3}
{"isomer": "CC(=O)[C@@H]1CC[C@@H]2CCCC[C@@H]21", "delta_h_relative_to_the_lowest_isomer_listed_kj_per_mol": 5}

## C12H11FN2O6S (±4 kJ/mol)

{"isomer": "COc1nnc2c(S(C)(=O)=O)c(CF)oc2c1/C(O)=C/C=O", "delta_h_relative_to_the_lowest_isomer_listed_kj_per_mol": 0}
{"isomer": "C=Cc1c(S(=O)(=O)c2ncc(F)o2)cc(O)c(OC)c1NO", "delta_h_relative_to_the_lowest_isomer_listed_kj_per_mol": 169}